Calculated bond dissociation enthalpy by substituent (gas phase, 298.15 K, machine-learned potential, ±0.02 eV):

| substituent | molecule | product | bond dissociation enthalpy (eV) |
| --- | --- | --- | --- |
| carbamoyl | NC=C=CCC(N)=O | N[C]=C=CCC(N)=O + [H] | 3.832 |
| 2-hydroxyethyl | NC=C=CCCCO | N[C]=C=CCCCO + [H] | 3.879 |
| methoxy | COCC=C=CN | COCC=C=[C]N + [H] | 3.881 |
| 4-aminophenyl | NC=C=CCc1ccc(N)cc1 | N[C]=C=CCc1ccc(N)cc1 + [H] | 3.895 |
| H | CC=C=CN | CC=C=[C]N + [H] | 3.897 |
| amino | NC=C=CCN | N[C]=C=CCN + [H] | 3.931 |

| substituent | molecule | product | bond dissociation enthalpy (eV) |
| --- | --- | --- | --- |
| chloromethyl | COC(O)(CCl)CC(N)=O | CO[C](CCl)CC(N)=O + [OH] | 4.322 |
| aminomethyl | COC(O)(CN)CC(N)=O | CO[C](CN)CC(N)=O + [OH] | 4.377 |
| H | COC(O)CC(N)=O | CO[CH]CC(N)=O + [OH] | 4.385 |
| cyclopropyl | COC(O)(CC(N)=O)C1CC1 | CO[C](CC(N)=O)C1CC1 + [OH] | 4.405 |
| allyl | C=CCC(O)(CC(N)=O)OC | C=CC[C](CC(N)=O)OC + [OH] | 4.437 |
| trifluoromethoxy | COC(O)(CC(N)=O)OC(F)(F)F | CO[C](CC(N)=O)OC(F)(F)F + [OH] | 4.582 |

| substituent | molecule | product | bond dissociation enthalpy (eV) |
| --- | --- | --- | --- |
| ethyl | CCNS(=O)(=O)c1cccc(CC)c1 | [CH2]C + CCc1cccc(S([NH])(=O)=O)c1 | 3.879 |
| methoxy | CCNS(=O)(=O)c1cccc(OC)c1 | [CH2]C + COc1cccc(S([NH])(=O)=O)c1 | 3.881 |
| phenyl | CCNS(=O)(=O)c1cccc(-c2ccccc2)c1 | [CH2]C + [NH]S(=O)(=O)c1cccc(-c2ccccc2)c1 | 3.885 |
| aminomethyl | CCNS(=O)(=O)c1cccc(CN)c1 | [CH2]C + [NH]S(=O)(=O)c1cccc(CN)c1 | 3.897 |
| trifluoromethyl | CCNS(=O)(=O)c1cccc(C(F)(F)F)c1 | [CH2]C + [NH]S(=O)(=O)c1cccc(C(F)(F)F)c1 | 3.904 |
| acetoxy | CCNS(=O)(=O)c1cccc(OC(C)=O)c1 | [CH2]C + CC(=O)Oc1cccc(S([NH])(=O)=O)c1 | 3.926 |
| mercapto | CCNS(=O)(=O)c1cccc(S)c1 | [CH2]C + [NH]S(=O)(=O)c1cccc(S)c1 | 3.995 |
| formyl | CCNS(=O)(=O)c1cccc(C=O)c1 | [CH2]C + [NH]S(=O)(=O)c1cccc(C=O)c1 | 4.012 |